Computed bond dissociation enthalpies (isolated molecules, 298.15 K, ±2 kJ/mol)

Oc1noc(Cl)n1:

bond	radicals formed	bond dissociation enthalpy (kJ/mol)
C-O	[OH] (hydroxyl radical) + Clc1n[c]no1	505.1
C-Cl	Oc1n[c]on1 + [Cl] (chlorine atom)	415.4
O-H	[O]c1noc(Cl)n1 + [H] (hydrogen atom)	392.8

SC(Nc1ccnnc1)C1CCCC1:

bond	radicals formed	bond dissociation enthalpy (kJ/mol)
C-S	[SH] (sulfanyl radical) + [CH](Nc1ccnnc1)C1CCCC1	283.5
C-N	S[CH]C1CCCC1 + [NH]c1ccnnc1	313.6
C-N	[NH]C(S)C1CCCC1 + [c]1ccnnc1	425.0
C-C	S[CH]Nc1ccnnc1 + [CH]1CCCC1	324.8
S-H	[S]C(Nc1ccnnc1)C1CCCC1 + [H] (hydrogen atom)	370.3
C-H	S[C](Nc1ccnnc1)C1CCCC1 + [H] (hydrogen atom)	384.6
N-H	SC([N]c1ccnnc1)C1CCCC1 + [H] (hydrogen atom)	390.2
C-H	SC(Nc1[c]cnnc1)C1CCCC1 + [H] (hydrogen atom)	464.7
C-H	SC(Nc1c[c]nnc1)C1CCCC1 + [H] (hydrogen atom)	454.1
C-H	SC(Nc1[c]nncc1)C1CCCC1 + [H] (hydrogen atom)	448.1
C-H	SC(Nc1ccnnc1)[C]1CCCC1 + [H] (hydrogen atom)	401.6
C-H	SC(Nc1ccnnc1)C1[CH]CCC1 + [H] (hydrogen atom)	407.4
C-H	SC(Nc1ccnnc1)C1C[CH]CC1 + [H] (hydrogen atom)	403.2

SC1(Cl)COc2conc2C1:

bond	radicals formed	bond dissociation enthalpy (kJ/mol)
C-S	[SH] (sulfanyl radical) + Cl[C]1COc2conc2C1	296.9
C-Cl	S[C]1COc2conc2C1 + [Cl] (chlorine atom)	325.1
S-H	[S]C1(Cl)COc2conc2C1 + [H] (hydrogen atom)	370.8
C-H	SC1(Cl)[CH]Oc2conc2C1 + [H] (hydrogen atom)	399.9
C-H	SC1(Cl)COc2[c]onc2C1 + [H] (hydrogen atom)	503.8
C-H	SC1(Cl)[CH]c2nocc2OC1 + [H] (hydrogen atom)	378.8

SC12CCCCCC1CNCN2:

bond	radicals formed	bond dissociation enthalpy (kJ/mol)
C-S	[SH] (sulfanyl radical) + C1CC[C]2NCNCC2CC1	279.9
S-H	[S]C12CCCCCC1CNCN2 + [H] (hydrogen atom)	358.7
C-H	SC12[CH]CCCCC1CNCN2 + [H] (hydrogen atom)	403.5
C-H	SC12C[CH]CCCC1CNCN2 + [H] (hydrogen atom)	409.5
C-H	SC12CC[CH]CCC1CNCN2 + [H] (hydrogen atom)	398.2
C-H	SC12CCC[CH]CC1CNCN2 + [H] (hydrogen atom)	399.0
C-H	SC12CCCC[CH]C1CNCN2 + [H] (hydrogen atom)	394.5
C-H	SC12CCCCC[C]1CNCN2 + [H] (hydrogen atom)	382.8
C-H	SC12CCCCCC1[CH]NCN2 + [H] (hydrogen atom)	390.0
N-H	SC12CCCCCC1C[N]CN2 + [H] (hydrogen atom)	402.6
C-H	SC12CCCCCC1CN[CH]N2 + [H] (hydrogen atom)	377.8
N-H	SC12CCCCCC1CNC[N]2 + [H] (hydrogen atom)	405.1

SC12CCNC1NCS2:

bond	radicals formed	bond dissociation enthalpy (kJ/mol)
C-S	[SH] (sulfanyl radical) + C1C[C]2SCNC2N1	296.3
S-H	[S]C12CCNC1NCS2 + [H] (hydrogen atom)	348.6
C-H	SC12[CH]CNC1NCS2 + [H] (hydrogen atom)	404.3
C-H	SC12C[CH]NC1NCS2 + [H] (hydrogen atom)	383.3
N-H	SC12CC[N]C1NCS2 + [H] (hydrogen atom)	399.6
C-H	SC12CCN[C]1NCS2 + [H] (hydrogen atom)	387.0
N-H	SC12CCNC1[N]CS2 + [H] (hydrogen atom)	411.8
C-H	SC12CCNC1N[CH]S2 + [H] (hydrogen atom)	383.2